Vibrations, computed (isolated molecules, harmonic)

**O=C(O)N1C[C@@H](S[C@@H]2CCCc3nccnc32)Cc2ccccc21, C18H19N3O2S**

Frequencies (harmonic, cm-1): 30, 46, 66, 76, 94, 98, 114, 136, 158, 172, 187, 213, 249, 270, 307, 322, 343, 361, 375, 419, 441, 446, 451, 472, 489, 507, 536, 540, 547, 600, 606, 629, 640, 653, 673, 719, 726, 730, 744, 756, 776, 802, 808, 845, 858, 870, 875, 888, 897, 912, 926, 957, 963, 977, 989, 995, 1019, 1045, 1062, 1064, 1071, 1079, 1103, 1142, 1157, 1172, 1177, 1180, 1193, 1198, 1206, 1219, 1224, 1236, 1262, 1263, 1265, 1282, 1285, 1295, 1331, 1332, 1348, 1367, 1372, 1375, 1382, 1392, 1395, 1441, 1456, 1477, 1478, 1489, 1493, 1494, 1504, 1506, 1536, 1589, 1616, 1631, 1657, 1787, 3018, 3024, 3028, 3039, 3050, 3060, 3077, 3085, 3092, 3097, 3103, 3166, 3178, 3183, 3189, 3200, 3205, 3225, 3437
Zero-point energy: 219.3 kcal/mol
Entropy at 298.15 K (vibrations below 60 cm^-1 counted as 60): 593.1 J/(mol K)
Rotational constants (GHz): 0.463, 0.153, 0.134

**O=C(O)N1CC[C@@H]2[C@@H](N[C@@H]3CN3)CN[C@H]21, C9H16N4O2**

Frequencies (harmonic, cm-1): 36, 61, 80, 83, 116, 137, 152, 192, 205, 266, 326, 353, 392, 425, 481, 490, 528, 553, 589, 617, 637, 667, 774, 788, 808, 822, 844, 876, 903, 938, 950, 960, 968, 985, 1010, 1023, 1073, 1088, 1099, 1111, 1133, 1145, 1157, 1168, 1189, 1203, 1216, 1227, 1240, 1256, 1271, 1273, 1276, 1300, 1311, 1318, 1327, 1371, 1376, 1393, 1414, 1425, 1425, 1442, 1476, 1496, 1510, 1510, 1523, 1534, 1802, 2922, 2957, 3024, 3036, 3054, 3062, 3083, 3095, 3120, 3136, 3137, 3234, 3495, 3514, 3561, 3814
Zero-point energy: 167.8 kcal/mol
Entropy at 298.15 K (vibrations below 60 cm^-1 counted as 60): 489.0 J/(mol K)
Rotational constants (GHz): 1.401, 0.337, 0.282

**O=C(O)N1CC[C@@H]2[C@H](N[C@@H]3CN3)CN[C@@H]21, C9H16N4O2**

Frequencies (harmonic, cm-1): 31, 49, 76, 85, 112, 152, 182, 205, 207, 262, 359, 376, 439, 454, 471, 497, 543, 564, 619, 660, 673, 759, 787, 798, 815, 833, 855, 878, 907, 923, 939, 955, 971, 984, 1000, 1033, 1040, 1065, 1080, 1085, 1115, 1123, 1132, 1161, 1174, 1203, 1215, 1234, 1239, 1248, 1262, 1276, 1281, 1289, 1308, 1319, 1328, 1342, 1368, 1378, 1386, 1405, 1422, 1438, 1482, 1489, 1495, 1514, 1522, 1534, 1785, 2968, 3043, 3046, 3067, 3083, 3092, 3096, 3104, 3127, 3133, 3135, 3230, 3478, 3505, 3570, 3810
Zero-point energy: 168.2 kcal/mol
Entropy at 298.15 K (vibrations below 60 cm^-1 counted as 60): 483.2 J/(mol K)
Rotational constants (GHz): 1.215, 0.352, 0.330